Electron affinities of radicals, calculated (isolated molecules, 298.15 K, from a machine-learned potential, ±2 kJ/mol)

radical: anion | electron affinity (kJ/mol)
CC(C)(C)C(C)(C)CC[O]: CC(C)(C)C(C)(C)CC[O-] | 194.2